Geometry of C[C@H](C#C[C@H]1CNCS1)O[C@H]1C[C@]1(/C=N\O)Sc1ccccc1, C17H20N2O2S2 (calculated, isolated molecules, Å, at the energy minimum)

43
C[C@H](C#C[C@H]1CNCS1)O[C@H]1C[C@]1(/C=N\O)Sc1ccccc1 C17H20N2O2S2
C 2.0815 3.1175 -1.5260
C 0.8541 2.5671 -0.8259
C 1.1712 1.3363 -0.0887
C 1.5078 0.3520 0.5261
C 1.9001 -0.8596 1.2361
C 1.5299 -2.1374 0.4467
N 2.5625 -2.3843 -0.5417
C 3.8236 -2.3153 0.1456
S 3.7155 -0.9679 1.4275
O -0.1317 2.3648 -1.8351
C -1.4137 2.1550 -1.3385
C -2.4411 1.8139 -2.3559
C -2.0033 0.7590 -1.3594
C -1.1562 -0.3536 -1.8518
N -1.5254 -1.3096 -2.6154
O -2.8661 -1.1813 -2.9877
S -3.2578 0.3531 -0.1517
C -2.2846 -0.1891 1.2292
C -2.0915 -1.5553 1.4357
C -1.4031 -2.0006 2.5601
C -0.9023 -1.0840 3.4785
C -1.0835 0.2803 3.2691
C -1.7774 0.7274 2.1508
H 1.8284 4.0449 -2.0344
H 2.8725 3.3019 -0.8025
H 2.4376 2.3955 -2.2577
H 0.4716 3.3063 -0.1131
H 1.4445 -0.8743 2.2240
H 0.5540 -2.0458 -0.0250
H 1.5076 -2.9764 1.1435
H 2.5218 -1.6583 -1.2482
H 4.6394 -2.0991 -0.5370
H 4.0147 -3.2495 0.6678
H -1.6950 2.7925 -0.5069
H -3.4344 2.2231 -2.2513
H -2.0879 1.6738 -3.3666
H -0.1190 -0.3976 -1.5487
H -2.9961 -1.9544 -3.5419
H -2.4923 -2.2583 0.7182
H -1.2651 -3.0610 2.7206
H -0.3745 -1.4306 4.3565
H -0.6948 0.9946 3.9812
H -1.9415 1.7845 1.9938

Rotational constants (GHz): 0.276, 0.186, 0.157